Conformers, computed (gas phase, atoms numbered as in the SMILES, hydrogens last, ±0.004 eV)

CSSCN(C)C

| conformer | shape | ΔE (eV) |
| --- | --- | --- |
| 1 | C1-S2-S3-C4 -91°; S2-S3-C4-N5 -93°; S3-C4-N5-C6 63° | 0.000 |
| 2 | C1-S2-S3-C4 96°; S2-S3-C4-N5 -106°; S3-C4-N5-C6 -64° | 0.025 |
| 3 | C1-S2-S3-C4 -86°; S2-S3-C4-N5 70°; S3-C4-N5-C6 70° | 0.034 |
| 4 | C1-S2-S3-C4 -86°; S2-S3-C4-N5 179°; S3-C4-N5-C6 65° | 0.072 |
| 5 | C1-S2-S3-C4 -89°; S2-S3-C4-N5 -70°; S3-C4-N5-C6 167° | 0.107 |

CC(C)(C)N1CCC(C2CC2)CC1

| conformer | shape | ΔE (eV) |
| --- | --- | --- |
| 1 | C1-C2-N5-C6 -63°; C7-C8-C9-C10 154°; C2 on N5 equatorial; C9 on C8 equatorial | 0.000 |
| 2 | C1-C2-N5-C6 63°; C7-C8-C9-C10 84°; C2 on N5 equatorial; C9 on C8 axial | 0.065 |
| 3 | C1-C2-N5-C6 -58°; C7-C8-C9-C10 45°; C2 on N5 equatorial; C9 on C8 equatorial | 0.067 |
| 4 | C1-C2-N5-C6 59°; C7-C8-C9-C10 169°; C2 on N5 equatorial; C9 on C8 axial | 0.195 |
| 5 | C1-C2-N5-C6 -54°; C7-C8-C9-C10 -155° | 0.231 |

NC(=O)c1cc(S)no1

| conformer | shape | ΔE (eV) |
| --- | --- | --- |
| 1 | H10-N1-C2-O3 0°; N1-C2-C4-C5 -180°; C5-C6-S7-H13 -179° | 0.000 |
| 2 | H10-N1-C2-O3 -1°; N1-C2-C4-C5 180°; C5-C6-S7-H13 3° | 0.047 |
| 3 | H10-N1-C2-O3 -2°; N1-C2-C4-C5 -1°; C5-C6-S7-H13 -179° | 0.201 |
| 4 | H10-N1-C2-O3 -1°; N1-C2-C4-C5 0°; C5-C6-S7-H13 0° | 0.264 |

C#CN1CCC[C@H]2[C@H](C[C@H]3CCC[C@H](P(C)C)C3)CC[C@@H]21

| conformer | shape | ΔE (eV) |
| --- | --- | --- |
| 1 | C7-C8-C9-C10 159°; C8-C9-C10-C11 65°; C13-C14-P15-C16 -46°; C9 on C10 axial; P15 on C14 equatorial | 0.000 |
| 2 | C7-C8-C9-C10 156°; C8-C9-C10-C11 64°; C13-C14-P15-C16 176°; C9 on C10 axial; P15 on C14 equatorial | 0.002 |
| 3 | C7-C8-C9-C10 180°; C8-C9-C10-C11 174°; C13-C14-P15-C16 -99°; C9 on C10 equatorial; P15 on C14 axial | 0.004 |
| 4 | C7-C8-C9-C10 -86°; C8-C9-C10-C11 55°; C13-C14-P15-C16 -53°; C9 on C10 axial; P15 on C14 equatorial | 0.085 |
| 5 | C7-C8-C9-C10 158°; C8-C9-C10-C11 -78°; C13-C14-P15-C16 71°; C9 on C10 axial; P15 on C14 equatorial | 0.118 |